**Proton affinities of CC(C)C1CC(C(=O)Nc2ccncc2)C(C)CS1 (calculated, isolated molecules, 298.15 K, machine-learned potential, ±0.03 eV)**

| ion formed | atom | proton affinity (eV) |
| --- | --- | --- |
| CC(C)C1CC(C(=O)Nc2cc[nH+]cc2)C(C)CS1 | N | 10.034 |
| CC(C)C1CC(C(=O)Nc2ccncc2)C(C)C[SH+]1 | S | 8.950 |